**Computed deprotonation enthalpies (isolated molecules, 298.15 K, ±0.6 kcal/mol)**

**C[Si](C)(C)N(C(=O)Nc1ccnnc1)C(=O)C(F)(F)c1nnns1**

| ion formed | atom | deprotonation enthalpy (kcal/mol) |
| --- | --- | --- |
| C[Si](C)(C)N(C(=O)[N-]c1ccnnc1)C(=O)C(F)(F)c1nnns1 | N | 315.1 |

**C[Si](C)(C)NC(=O)C1C(NCC2CCCCC2)C1C(N)=O**

| ion formed | atom | deprotonation enthalpy (kcal/mol) |
| --- | --- | --- |
| C[Si](C)(C)[N-]C(=O)C1C(NCC2CCCCC2)C1C(N)=O | N | 341.9 |
| C[Si](C)(C)NC(=O)C1C(NCC2CCCCC2)C1C([NH-])=O | N | 349.2 |
| C[Si](C)(C)NC(=O)C1[C-](C(N)=O)C1NCC1CCCCC1 | C | 366.3 |
| C[Si](C)(C)NC(=O)[C-]1C(NCC2CCCCC2)C1C(N)=O | C | 366.8 |

**C[Si](C)(C)NC(=O)c1nsc(N)n1**

| ion formed | atom | deprotonation enthalpy (kcal/mol) |
| --- | --- | --- |
| C[Si](C)(C)NC(=O)c1nsc([NH-])n1 | N | 337.0 |
| C[Si](C)(C)[N-]C(=O)c1nsc(N)n1 | N | 356.4 |

**C[Si](C)(C)NS(=O)(=O)COc1nnsn1**

| ion formed | atom | deprotonation enthalpy (kcal/mol) |
| --- | --- | --- |
| C[Si](C)(C)[N-]S(=O)(=O)COc1nnsn1 | N | 329.5 |
| C[Si](C)(C)NS(=O)(=O)[CH-]Oc1nnsn1 | C | 356.4 |

**C[Si](C)(C)Nc1cccnc1**

| ion formed | atom | deprotonation enthalpy (kcal/mol) |
| --- | --- | --- |
| C[Si](C)(C)[N-]c1cccnc1 | N | 355.3 |